## Bond lengths and angles (computed, gas phase, atoms numbered as in the SMILES, hydrogens last)

### C/N=C(\Cl)CCc1ccccc1

bond	length (Å)
C1-N2	1.450
N2=C3	1.249
C3-Cl4	1.789
C3-C5	1.495
C5-C6	1.536
C6-C7	1.504
C7:C8	1.394
C8:C9	1.392
C9:C10	1.390
C10:C11	1.391
C11:C12	1.389
C12:C7	1.395

angle	value (degrees)
C1-N2-C3	121.1
N2-C3-Cl4	122.6
N2-C3-C5	124.5
Cl4-C3-C5	112.9
C3-C5-C6	112.7
C5-C6-C7	112.1
C6-C7-C8	120.8
C6-C7-C12	120.5
C8-C7-C12	118.7
C7-C8-C9	120.7
C8-C9-C10	120.1
C9-C10-C11	119.6
C10-C11-C12	120.1
C11-C12-C7	120.8

### C/N=C(/Cl)CCl

bond	length (Å)
C1-N2	1.452
N2=C3	1.254
C3-Cl4	1.746
C3-C5	1.502
C5-Cl6	1.782

angle	value (degrees)
C1-N2-C3	120.7
N2-C3-Cl4	118.0
N2-C3-C5	129.5
Cl4-C3-C5	112.5
C3-C5-Cl6	110.4

### C/N=C(\Cl)CCl

bond	length (Å)
C1-N2	1.451
N2=C3	1.252
C3-Cl4	1.762
C3-C5	1.495
C5-Cl6	1.781

angle	value (degrees)
C1-N2-C3	120.5
N2-C3-Cl4	124.1
N2-C3-C5	122.0
Cl4-C3-C5	113.8
C3-C5-Cl6	110.9